## Geometry and vibrations (calculated, gas phase, Å, at the energy minimum)

### C[C@]1([C@@H](O)c2ccncc2NO)Cc2nc(OC(F)(F)F)[nH]c2N1, C13H14F3N5O3

38
C13H14F3N5O3
N 1.84 -3.07 0.36
N 0.26 2.19 -1.78
H -3.73 1.47 0.30
F 5.70 -4.34 1.02
H 0.71 1.47 -1.22
C -1.82 1.69 -0.65
C -0.58 -1.98 -0.05
C 1.36 -0.89 0.62
C 2.91 -2.39 0.63
C 4.40 -4.18 0.78
C -0.85 -0.47 0.30
O -2.83 -0.49 -0.97
O 4.18 -2.83 0.82
C -0.89 2.64 -1.10
H -1.04 -0.92 2.38
H -0.72 -2.16 -1.11
H -1.00 0.06 -1.76
O 1.22 3.23 -1.93
N 0.50 0.20 0.43
H -4.06 3.92 0.56
H 1.32 3.29 -2.88
C -3.17 3.54 0.09
C -2.98 2.17 -0.05
F 4.12 -4.70 -0.39
N 2.72 -1.04 0.78
H -1.27 -2.63 0.49
C -1.61 0.21 -0.85
H -0.47 4.73 -1.26
H -3.30 -0.15 -1.73
H 3.42 -0.37 1.04
H -1.71 0.66 1.93
C -1.18 3.99 -0.92
N -2.29 4.44 -0.34
H 0.47 0.83 1.23
F 3.72 -4.82 1.72
C 0.85 -2.10 0.36
C -1.60 -0.37 1.62
H -2.59 -0.81 1.53

Vibrational wavenumbers, cm⁻¹: 4, 25, 33, 61, 74, 83, 95, 129, 153, 168, 186, 216, 232, 240, 254, 268, 280, 291, 296, 304, 335, 339, 362, 393, 398, 427, 441, 452, 479, 496, 529, 564, 598, 624, 625, 630, 662, 680, 689, 710, 743, 752, 767, 788, 799, 849, 861, 870, 915, 936, 942, 950, 955, 967, 978, 987, 1044, 1068, 1080, 1087, 1105, 1135, 1165, 1178, 1208, 1220, 1226, 1231, 1258, 1260, 1263, 1278, 1282, 1292, 1305, 1335, 1372, 1387, 1390, 1404, 1406, 1422, 1452, 1478, 1496, 1505, 1506, 1513, 1516, 1540, 1600, 1614, 1643, 1690, 3014, 3035, 3051, 3099, 3111, 3135, 3178, 3205, 3220, 3427, 3482, 3679, 3828, 3838
Zero-point energy: 7.757 eV
Entropy at 298.15 K (vibrations below 60 cm^-1 counted as 60): 628.7 J/(mol K)
Rotational constants (GHz): 0.601, 0.100, 0.092

### CCC(=O)NCCC(C)=O, C7H13NO2

23
C7H13NO2
C -1.90 1.70 -0.76
H 1.96 -0.29 -1.87
H -3.68 0.67 -0.11
C 2.23 -1.30 2.20
C 1.02 -0.62 -1.44
H 2.89 -0.70 2.82
C -1.16 0.42 -1.08
O 2.48 0.47 0.63
H 0.32 -1.74 0.26
H 0.64 1.37 -0.86
C 1.27 -1.42 -0.17
H 2.62 -2.31 2.08
H -2.61 1.14 1.21
H -2.32 2.06 -1.70
N 0.19 0.54 -1.20
H 1.26 -1.39 2.69
H -1.21 2.46 -0.40
H -3.60 2.36 0.41
H 1.83 -2.33 -0.39
C -3.02 1.45 0.25
O -1.73 -0.65 -1.25
H 0.50 -1.25 -2.17
C 2.04 -0.64 0.86

Vibrational wavenumbers, cm⁻¹: 19, 41, 58, 72, 108, 121, 194, 228, 254, 310, 341, 429, 455, 484, 504, 595, 635, 699, 767, 807, 842, 875, 952, 975, 1003, 1036, 1079, 1105, 1111, 1146, 1202, 1232, 1245, 1297, 1313, 1385, 1393, 1409, 1412, 1415, 1453, 1474, 1475, 1479, 1486, 1504, 1514, 1551, 1736, 1766, 3036, 3046, 3046, 3049, 3077, 3088, 3089, 3116, 3123, 3141, 3146, 3164, 3653
Zero-point energy: 5.378 eV
Entropy at 298.15 K (vibrations below 60 cm^-1 counted as 60): 456.6 J/(mol K)
Rotational constants (GHz): 2.168, 0.685, 0.638

### Cc1ccccc1Cc1cc2c(cn1)N(C(N)=O)CC2, C16H17N3O

37
C16H17N3O
H 4.62 -0.79 4.01
H 0.44 1.65 -3.64
H 0.80 1.52 4.50
H 1.21 2.45 3.06
N 1.49 -1.43 -0.17
C -3.80 -0.38 -2.71
C 0.87 1.47 3.42
H -3.08 -2.10 -1.65
H -4.84 -0.67 -2.62
C -2.80 -1.19 -2.16
N 1.85 0.44 3.04
H 3.43 -1.53 3.06
C -3.44 0.78 -3.37
C -1.46 -0.85 -2.27
H 3.15 -1.19 1.02
H -1.04 0.43 3.40
H -1.56 -0.08 0.25
C -0.42 1.03 2.72
C -1.10 0.33 -2.94
H 0.92 -0.05 -3.60
H 0.82 0.86 -2.11
H -4.20 1.42 -3.80
C 0.35 0.72 -3.08
H -0.86 -2.69 -1.38
C -0.41 -1.73 -1.64
C 0.21 -1.13 -0.39
C -2.10 1.13 -3.48
C 2.10 -0.96 0.93
H -1.01 1.87 2.37
C 3.04 0.37 3.71
O 3.34 1.19 4.56
C 0.09 0.16 1.61
N 3.87 -0.67 3.35
H 0.40 -1.93 -2.33
C 1.43 -0.17 1.85
H -1.82 2.04 -4.00
C -0.53 -0.33 0.48

Vibrational wavenumbers, cm⁻¹: 14, 30, 39, 50, 93, 118, 125, 161, 167, 192, 206, 247, 285, 307, 359, 382, 392, 412, 422, 443, 468, 473, 515, 547, 569, 577, 597, 619, 640, 655, 708, 738, 755, 758, 776, 783, 799, 854, 862, 884, 896, 931, 942, 950, 963, 997, 998, 1010, 1030, 1060, 1068, 1079, 1097, 1130, 1145, 1170, 1175, 1188, 1210, 1214, 1223, 1247, 1254, 1268, 1286, 1307, 1319, 1333, 1340, 1360, 1395, 1416, 1419, 1461, 1474, 1485, 1487, 1495, 1505, 1520, 1530, 1535, 1614, 1627, 1632, 1655, 1658, 1761, 3035, 3039, 3048, 3053, 3096, 3097, 3120, 3127, 3147, 3166, 3172, 3186, 3189, 3204, 3206, 3572, 3691
Zero-point energy: 8.309 eV
Entropy at 298.15 K (vibrations below 60 cm^-1 counted as 60): 558.2 J/(mol K)
Rotational constants (GHz): 0.887, 0.161, 0.152

### O=C(Nc1ccc2c(c1)[C@H](Cl)CC2)[C@H]1CCS[C@H](F)C1, C15H17ClFNOS

37
C15H17ClFNOS
H -4.11 -3.06 -3.81
C 0.42 -2.42 -0.46
C -2.33 -3.83 -2.74
H 2.34 1.09 1.75
H 0.10 -4.40 -1.21
H 3.57 4.60 1.33
F 2.60 1.79 4.24
C 1.54 1.79 1.51
C -0.02 -1.09 -0.41
S 2.45 4.26 3.36
C 0.77 2.12 2.80
H 1.51 -0.60 0.86
H -3.16 -0.59 -3.18
H 2.63 2.77 -0.06
H 3.99 3.03 2.01
C 3.16 3.70 1.79
H -0.04 2.81 2.57
O -0.32 1.80 0.01
C -1.84 -1.68 -1.83
H -3.01 -4.42 -2.11
H -1.80 -4.53 -3.39
H 1.08 2.99 4.75
H -1.52 0.31 -1.07
C 1.65 2.74 3.86
C -3.09 -1.52 -2.64
H -2.54 -2.52 -4.44
H 0.34 1.21 3.22
H 1.34 3.74 0.64
H 1.31 -2.69 0.09
Cl -4.52 -1.52 -1.53
C -3.10 -2.76 -3.53
C -0.27 -3.38 -1.19
C -1.41 -3.00 -1.89
C 2.14 3.04 0.88
C 0.56 1.15 0.55
C -1.17 -0.71 -1.10
N 0.74 -0.19 0.36

Vibrational wavenumbers, cm⁻¹: 8, 19, 39, 48, 83, 100, 112, 128, 157, 179, 202, 218, 259, 297, 319, 332, 348, 361, 388, 415, 430, 451, 469, 532, 546, 590, 605, 617, 653, 679, 696, 719, 746, 765, 769, 801, 807, 825, 854, 876, 886, 923, 936, 939, 954, 957, 967, 1019, 1024, 1027, 1054, 1061, 1073, 1123, 1126, 1151, 1165, 1174, 1191, 1196, 1223, 1230, 1257, 1265, 1279, 1288, 1295, 1308, 1322, 1325, 1335, 1344, 1348, 1354, 1367, 1385, 1422, 1463, 1476, 1479, 1481, 1493, 1495, 1533, 1561, 1642, 1665, 1750, 3035, 3038, 3044, 3046, 3054, 3056, 3091, 3100, 3101, 3107, 3117, 3132, 3133, 3163, 3191, 3245, 3633
Zero-point energy: 8.125 eV
Entropy at 298.15 K (vibrations below 60 cm^-1 counted as 60): 579.1 J/(mol K)
Rotational constants (GHz): 0.752, 0.100, 0.096

### CCc1ccc(OC)cn1, C8H11NO

21
C8H11NO
C 1.25 0.20 0.13
H 3.79 -1.49 2.49
H -0.65 -1.33 2.45
O 1.86 -1.14 2.07
C -1.97 1.22 -1.26
C -0.39 -0.74 1.58
H -2.75 0.96 -3.27
C -1.36 -0.16 0.78
C 0.95 -0.56 1.25
H 2.28 0.38 -0.17
N 0.32 0.76 -0.65
H -1.68 2.25 -1.44
H 3.50 0.09 1.74
C 3.22 -0.96 1.74
H -2.38 -0.56 -2.44
H -2.95 1.23 -0.78
H -1.07 0.45 -3.06
C -2.05 0.47 -2.59
C -0.97 0.59 -0.34
H 3.44 -1.39 0.75
H -2.41 -0.29 1.00

Vibrational wavenumbers, cm⁻¹: 39, 73, 117, 202, 222, 255, 278, 358, 393, 432, 465, 522, 558, 643, 723, 773, 796, 842, 852, 910, 977, 993, 1037, 1075, 1082, 1095, 1140, 1183, 1213, 1249, 1264, 1287, 1308, 1345, 1367, 1408, 1425, 1481, 1490, 1504, 1507, 1514, 1518, 1538, 1618, 1648, 3023, 3038, 3050, 3092, 3093, 3116, 3129, 3160, 3187, 3195, 3207
Zero-point energy: 4.836 eV
Entropy at 298.15 K (vibrations below 60 cm^-1 counted as 60): 404.2 J/(mol K)
Rotational constants (GHz): 3.787, 0.722, 0.640

### FC(F)(F)O[C@H]1c2ccccc2CN[C@H]1SCOc1nnno1, C12H11F3N4O3S

34
C12H11F3N4O3S
O 4.04 -2.05 2.73
H 0.40 2.11 -0.48
O 3.18 -1.24 0.83
N 4.56 -4.06 2.10
H 0.81 -0.04 0.67
H -4.90 1.28 1.86
H -3.84 3.41 1.16
H -3.76 -0.86 1.41
H 3.69 -1.85 -1.10
F 1.16 2.61 -2.77
C -0.19 1.23 -0.72
H -2.07 -2.03 -0.18
C -2.14 2.45 0.29
C -3.95 1.27 1.35
H -1.68 3.37 -0.02
N 4.60 -3.32 3.11
C -0.14 2.31 -2.84
H -0.52 -1.20 -1.64
C -3.36 2.47 0.95
N 4.00 -3.43 1.01
C 2.81 -1.55 -0.55
H 2.07 -2.34 -0.53
F -0.45 2.11 -4.11
N -0.22 -1.23 -0.67
H -1.04 -1.66 1.19
C -1.38 -1.29 0.21
C 0.57 -0.05 -0.40
S 2.14 -0.09 -1.31
C -1.50 1.24 0.02
C -3.31 0.07 1.09
C 3.72 -2.24 1.47
C -2.08 0.03 0.42
F -0.80 3.39 -2.40
O -0.45 1.20 -2.16

Vibrational wavenumbers, cm⁻¹: 15, 22, 32, 36, 47, 62, 82, 106, 131, 152, 168, 178, 205, 232, 246, 291, 324, 330, 334, 387, 428, 444, 454, 460, 487, 531, 591, 606, 617, 641, 662, 673, 674, 722, 740, 759, 763, 774, 786, 821, 842, 861, 884, 889, 910, 941, 961, 966, 979, 1002, 1005, 1007, 1043, 1058, 1066, 1103, 1137, 1142, 1158, 1178, 1184, 1210, 1224, 1230, 1260, 1265, 1282, 1298, 1312, 1324, 1335, 1359, 1363, 1382, 1396, 1424, 1449, 1477, 1484, 1491, 1498, 1531, 1620, 1631, 1656, 3023, 3054, 3088, 3093, 3096, 3161, 3169, 3188, 3197, 3210, 3506
Zero-point energy: 6.547 eV
Entropy at 298.15 K (vibrations below 60 cm^-1 counted as 60): 613.1 J/(mol K)
Rotational constants (GHz): 0.368, 0.131, 0.106